Calculated conformers of C=CO[C@@H](c1cccc(C(=O)OC)n1)[C@@H]1OCO[C@H](C)[C@@H]1C=C (gas phase, atoms numbered as in the SMILES, hydrogens last, machine-learned potential, ±0.4 kJ/mol)

conformer: shape | energy above the lowest (kJ/mol)
1: C1-C2-O3-C4 -2°; C2-O3-C4-C5 74°; O3-C4-C5-C6 46°; C8-C9-C10-O11 4°; C9-C10-O12-C13 -179°; C4 on C15 equatorial; C20 on C19 equatorial; C22 on C21 axial | 0.00
2: C1-C2-O3-C4 -1°; C2-O3-C4-C5 74°; O3-C4-C5-C6 46°; C8-C9-C10-O11 -177°; C9-C10-O12-C13 -180°; C4 on C15 equatorial; C20 on C19 equatorial; C22 on C21 axial | 5.47
3: C1-C2-O3-C4 0°; C2-O3-C4-C5 73°; O3-C4-C5-C6 53°; C8-C9-C10-O11 178°; C9-C10-O12-C13 -180°; C4 on C15 equatorial; C20 on C19 equatorial; C22 on C21 axial | 11.10
4: C1-C2-O3-C4 172°; C2-O3-C4-C5 155°; O3-C4-C5-C6 -1°; C8-C9-C10-O11 172°; C9-C10-O12-C13 179°; C4 on C15 equatorial; C20 on C19 equatorial; C22 on C21 axial | 11.69
5: C1-C2-O3-C4 -167°; C2-O3-C4-C5 75°; O3-C4-C5-C6 50°; C8-C9-C10-O11 -173°; C9-C10-O12-C13 -180°; C4 on C15 equatorial; C20 on C19 equatorial; C22 on C21 axial | 12.04